**Isomers (calculated, gas phase, 298.15 K, machine-learned potential, ±0.013 eV)**

**C8H17B2NO5**

isomer,relative enthalpy (eV)
NC(=O)OB(O)[C@H]1CC[C@@H](CB(O)O)CC1,0.063
NC(=O)OB(O)[C@H]1CC[C@H](CB(O)O)CC1,0.000

**C13H17Cl2N5O4**

isomer,relative enthalpy (eV)
C#C[C@@H]1[C@@H](Oc2ncc(N(C)C)[nH]2)[C@@H](Cl)C[C@H]([N+](=O)[O-])[C@]1(Cl)NO,0.016
C#C[C@@H]1[C@H](Oc2ncc(N(C)C)[nH]2)[C@@H](Cl)C[C@@H]([N+](=O)[O-])[C@]1(Cl)NO,0.000
C#C[C@@H]1[C@H](Oc2ncc(N(C)C)[nH]2)[C@@H](Cl)C[C@@H]([N+](=O)[O-])[C@@]1(Cl)NO,0.036
C#C[C@@H]1[C@@H](Oc2ncc(N(C)C)[nH]2)[C@H](Cl)C[C@H]([N+](=O)[O-])[C@]1(Cl)NO,0.003